**Deprotonation enthalpies of O=C(Br)CCCO (calculated, isolated molecules, 298.15 K, machine-learned potential, ±1.8 kJ/mol)**

ion formed       atom  deprotonation enthalpy (kJ/mol)
O=C(Br)[CH-]CCO  C     1425